Computed reaction enthalpies from bond strengths (gas phase, 298.15 K, bond dissociation enthalpies in kcal/mol, machine-learned potential, ±0.5 kcal/mol)

CSCN=CCC1CC1 + Br → BrC1CC1 + CC=NCSC: ΔH 6.0 kcal/mol
  broken: C-C in CSCN=CCC1CC1 87.1, Br-H in Br 87.2
  formed: C-Br in BrC1CC1 77.5, C-H in CC=NCSC 90.8